Conformers of C[C@@H]1CC[C@@H](N)C[C@H]([C@@H](C)P(C)C)C1, calculated (isolated molecules, atoms numbered as in the SMILES, hydrogens last, from a machine-learned potential, ±0.004 eV):

{"conformer": "1", "shape": "C4-C5-N6-H24 -56°; C7-C8-C9-C10 -57°; C8-C9-P11-C12 67°", "relative_energy_ev": 0.000}
{"conformer": "2", "shape": "C4-C5-N6-H24 63°; C7-C8-C9-C10 -68°; C8-C9-P11-C12 63°", "relative_energy_ev": 0.033}
{"conformer": "3", "shape": "C4-C5-N6-H24 -67°; C7-C8-C9-C10 42°; C8-C9-P11-C12 -85°", "relative_energy_ev": 0.071}
{"conformer": "4", "shape": "C4-C5-N6-H24 178°; C7-C8-C9-C10 42°; C8-C9-P11-C12 171°", "relative_energy_ev": 0.099}
{"conformer": "5", "shape": "C4-C5-N6-H24 -168°; C7-C8-C9-C10 164°; C8-C9-P11-C12 162°", "relative_energy_ev": 0.129}